Geometry, computed (gas phase, Å, at the energy minimum)

46
C15H24ClN3O3
H -1.1269 3.0434 -0.1314
H 0.9549 -3.1100 -0.0719
H 2.1137 -4.1833 -0.8626
N 3.4506 0.1634 -0.3865
C 2.7591 -2.1264 -0.7519
H 0.4518 3.7951 -0.4336
H -0.7868 0.9336 3.3836
O 1.6830 0.5745 -3.0062
H 0.4380 -0.9448 -4.4820
H 2.3537 -1.8317 -1.7228
H -4.4955 -0.7479 0.5368
C 0.5153 0.2814 -2.7856
H -0.2572 3.8605 1.1915
H -2.1325 -0.5436 3.0276
O 0.5673 2.0530 0.5696
H 3.0950 0.4162 -1.3041
O 1.2832 -0.5975 0.3142
N -2.2156 0.0058 -1.7854
H 1.7830 0.4749 1.9843
N -0.0640 0.7931 -1.6454
H 3.8116 -2.3610 -0.9068
C -2.8976 -0.0246 2.4591
H -4.1272 -0.7271 -1.9120
C -0.2509 -0.6148 -3.7114
H -0.6607 -1.4656 -3.1713
H 0.6253 1.2273 -1.0490
C -3.5578 -0.3988 0.1299
C 2.7041 -0.9178 0.1563
H -3.8268 -0.5782 2.5682
C -1.3394 0.5026 0.4378
C -1.2330 0.4123 -0.9877
H 0.3467 2.2154 2.9759
C -0.5313 1.6679 2.6330
C 2.0135 -3.3286 -0.1957
C -2.5534 0.0547 0.9911
H -1.0950 -0.0867 -4.1453
C -3.3540 -0.3969 -1.2300
H -1.3557 2.3691 2.5297
Cl 0.4174 -1.3018 2.6799
C 0.9408 -0.0147 1.4908
H 3.0816 -1.1626 1.1526
H 2.4090 -3.6160 0.7792
C -0.1437 3.2522 0.2946
C -0.1676 1.0438 1.2882
H -3.0479 0.9589 2.8984
H 3.4216 0.9815 0.2061

Structure: CC[C@@H](N)O[C@H](Cl)[C@@](C)(OC)c1c(C)ccnc1NC(C)=O